Enthalpies of homolysis (calculated, gas phase, 298.15 K, ±0.6 kcal/mol)

N#CCCCCCCc1ccccc1

bond	radicals formed	enthalpy of homolysis (kcal/mol)
C-C	[C]#N + [CH2]CCCCCc1ccccc1	121.9
C-C	[CH2]C#N + [CH2]CCCCc1ccccc1	84.0
C-C	[CH2]CC#N + [CH2]CCCc1ccccc1	91.0
C-C	[CH2]CCC#N + [CH2]CCc1ccccc1	90.0
C-C	[CH2]CCCC#N + [CH2]Cc1ccccc1	89.9
C-C	[CH2]CCCCC#N + benzyl radical, [CH2]c1ccccc1	77.8
C-C	[CH2]CCCCCC#N + phenyl radical, [c]1ccccc1	103.2
C-H	N#C[CH]CCCCCc1ccccc1 + hydrogen atom, [H]	92.6
C-H	N#CC[CH]CCCCc1ccccc1 + hydrogen atom, [H]	99.9
C-H	N#CCC[CH]CCCc1ccccc1 + hydrogen atom, [H]	98.1
C-H	N#CCCC[CH]CCc1ccccc1 + hydrogen atom, [H]	96.9
C-H	N#CCCCC[CH]Cc1ccccc1 + hydrogen atom, [H]	98.8
C-H	N#CCCCCC[CH]c1ccccc1 + hydrogen atom, [H]	88.9
C-H	N#CCCCCCCc1[c]cccc1 + hydrogen atom, [H]	112.8
C-H	N#CCCCCCCc1c[c]ccc1 + hydrogen atom, [H]	111.8
C-H	N#CCCCCCCc1cc[c]cc1 + hydrogen atom, [H]	112.8

CC=C=CB(O)O

bond	radicals formed	enthalpy of homolysis (kcal/mol)
C-C	methyl radical, [CH3] + [CH]=C=CB(O)O	79.2
C-B	[CH]=C=CC + O[B]O	97.9
B-O	CC=C=C[B]O + hydroxyl radical, [OH]	150.6
C-H	[CH2]C=C=CB(O)O + hydrogen atom, [H]	89.4
C-H	C[C]=C=CB(O)O + hydrogen atom, [H]	86.4
C-H	CC=C=[C]B(O)O + hydrogen atom, [H]	85.3
O-H	CC=C=CB([O])O + hydrogen atom, [H]	116.3

Nc1cc([N+](=O)[O-])cc(Cc2ccccc2)n1

bond	radicals formed	enthalpy of homolysis (kcal/mol)
C-N	amino radical, [NH2] + O=[N+]([O-])c1c[c]nc(Cc2ccccc2)c1	106.7
C-C	Nc1cc([N+](=O)[O-])c[c]n1 + benzyl radical, [CH2]c1ccccc1	88.7
C-C	[CH2]c1cc([N+](=O)[O-])cc(N)n1 + phenyl radical, [c]1ccccc1	91.6
N-H	[NH]c1cc([N+](=O)[O-])cc(Cc2ccccc2)n1 + hydrogen atom, [H]	96.5
C-H	Nc1[c]c([N+](=O)[O-])cc(Cc2ccccc2)n1 + hydrogen atom, [H]	116.2
C-H	Nc1cc([N+](=O)[O-])[c]c(Cc2ccccc2)n1 + hydrogen atom, [H]	117.0
C-H	Nc1cc([N+](=O)[O-])cc([CH]c2ccccc2)n1 + hydrogen atom, [H]	81.7
C-H	Nc1cc([N+](=O)[O-])cc(Cc2[c]cccc2)n1 + hydrogen atom, [H]	112.6
C-H	Nc1cc([N+](=O)[O-])cc(Cc2c[c]ccc2)n1 + hydrogen atom, [H]	112.5
C-H	Nc1cc([N+](=O)[O-])cc(Cc2cc[c]cc2)n1 + hydrogen atom, [H]	112.9
C-N	Nc1c[c]cc(Cc2ccccc2)n1 + O=[N+][O-]	71.4